## Conformers of CC#CCC(=O)C(=O)C[S@@](C)=O (calculated, isolated molecules, atoms numbered as in the SMILES, hydrogens last, ±0.1 kcal/mol)

{"conformer": "1", "shape": "C3-C4-C5-O6 -3°; C4-C5-C7-O8 -33°; C5-C7-C9-S10 -85°; C7-C9-S10-C11 -76°", "delta_e_kcal_per_mol": 0.00}
{"conformer": "2", "shape": "C3-C4-C5-O6 5°; C4-C5-C7-O8 31°; C5-C7-C9-S10 69°; C7-C9-S10-C11 -111°", "delta_e_kcal_per_mol": 0.83}
{"conformer": "3", "shape": "C3-C4-C5-O6 125°; C4-C5-C7-O8 -28°; C5-C7-C9-S10 -84°; C7-C9-S10-C11 -58°", "delta_e_kcal_per_mol": 0.99}
{"conformer": "4", "shape": "C3-C4-C5-O6 -95°; C4-C5-C7-O8 -21°; C5-C7-C9-S10 -85°; C7-C9-S10-C11 -77°", "delta_e_kcal_per_mol": 1.19}
{"conformer": "5", "shape": "C3-C4-C5-O6 8°; C4-C5-C7-O8 35°; C5-C7-C9-S10 87°; C7-C9-S10-C11 -154°", "delta_e_kcal_per_mol": 1.72}